Relaxed molecules, computed positions (Å). Atoms in the order of the SMILES, hydrogens last

atom x y z
C1 3.17 -1.81 1.36
C2 2.86 -1.40 0.27
C3 2.47 -0.89 -1.04
C4 1.01 -0.51 -1.16
O5 0.45 -0.64 -2.26
C6 0.32 0.04 -0.02
C7 -0.98 0.43 -0.14
O8 -1.68 0.34 -1.26
C9 -1.73 1.02 1.03
C10 -3.15 1.42 0.78
O11 -1.17 1.15 2.10
H12 3.45 -2.18 2.31
H13 2.68 -1.62 -1.83
H14 3.05 0.01 -1.27
H15 0.81 0.14 0.94
H16 -1.07 -0.05 -1.93
H17 -3.72 0.57 0.43
H18 -3.19 2.17 -0.01
H19 -3.57 1.82 1.70

Bonds of each atom but hydrogen, with their lengths:
C1: C2 1.21, H12 1.06
C2: C1 1.21, C3 1.46
C3: C2 1.46, C4 1.51, H13 1.10, H14 1.10
C4: C3 1.51, O5 1.24, C6 1.44
O5: C4 1.24
C6: C4 1.44, C7 1.36, H15 1.08
C7: C6 1.36, O8 1.32, C9 1.51
O8: C7 1.32, H16 0.99
C9: C7 1.51, C10 1.50, O11 1.21
C10: C9 1.50, H17 1.08, H18 1.09, H19 1.09
O11: C9 1.21

Double bonds: C4=O5, C6=C7, C9=O11
Triple bond: C1#C2

C6=C7 Z: C4 and O8 on the same side

SMILES: C#CCC(=O)/C=C(\O)C(C)=O

atom x y z
O1 -2.13 2.86 2.64
N2 -2.46 1.81 2.11
O3 -3.61 1.39 2.04
C4 -1.40 0.99 1.51
C5 -0.09 1.43 1.61
C6 0.91 0.64 1.05
C7 0.59 -0.56 0.40
C8 1.67 -1.38 -0.22
O9 2.15 -0.81 -1.47
S10 1.23 -0.93 -2.74
O11 0.42 -2.08 -2.61
O12 2.08 -0.70 -3.84
O13 0.26 0.30 -2.59
C14 -0.74 -0.97 0.33
C15 -1.75 -0.20 0.89
H16 0.13 2.35 2.11
H17 1.94 0.96 1.11
H18 2.56 -1.40 0.40
H19 1.34 -2.40 -0.41
H20 0.69 1.07 -2.97
H21 -0.99 -1.89 -0.19
H22 -2.79 -0.49 0.84

Bonds of each atom but hydrogen, with their lengths:
O1: N2 1.22
N2: O1 1.22, O3 1.23, C4 1.47
O3: N2 1.23
C4: N2 1.47, C5 1.39, C15 1.39
C5: C4 1.39, C6 1.39, H16 1.07
C6: C5 1.39, C7 1.40, H17 1.08
C7: C6 1.40, C8 1.49, C14 1.39
C8: C7 1.49, O9 1.46, H18 1.08, H19 1.09
O9: C8 1.46, S10 1.57
S10: O9 1.57, O11 1.41, O12 1.41, O13 1.57
O11: S10 1.41
O12: S10 1.41
O13: S10 1.57, H20 0.96
C14: C7 1.39, C15 1.39, H21 1.09
C15: C4 1.39, C14 1.39, H22 1.08

Double bonds: O1=N2, S10=O11, S10=O12
Aromatic bonds: C4:C5, C4:C15, C5:C6, C6:C7, C7:C14, C14:C15

SMILES: O=[N+]([O-])c1ccc(COS(=O)(=O)O)cc1